## Bonds broken and formed, calculated (isolated molecules, 298.15 K, bond dissociation enthalpies in kcal/mol, ±0.5 kcal/mol)

CN(CO)C(=O)CC(=O)O + hydrogen fluoride, F → CN(CF)C(=O)CC(=O)O + water, O; broken C-O in CN(CO)C(=O)CC(=O)O 91.3, F-H in hydrogen fluoride, F 136.3; formed C-F in CN(CF)C(=O)CC(=O)O 107.6, O-H in water, O 118.6; ΔH 227.6 - 226.2 = 1.4 kcal/mol